Computed bonds broken and formed (isolated molecules, 298.15 K, bond dissociation enthalpies in kJ/mol, from a machine-learned potential, ±2 kJ/mol)

COC(=O)C=C(C)C1CC1 + ammonia (N) → CC(=CN)C1CC1 + methyl formate (COC=O)
Broken: C-C in COC(=O)C=C(C)C1CC1 448.1, N-H in ammonia (N) 448.6
Formed: C-N in CC(=CN)C1CC1 425.4, C-H in methyl formate (COC=O) 415.9
ΔH = 896.7 - 841.3 = 55.4 kJ/mol